Computed positions (bohr) and forces (hartree/bohr, ±0.00018), distorted molecules. Atoms in the order of the SMILES, hydrogens last

CS(=O)(=O)C(=O)CC(=O)OC(F)(F)F

Energy above the relaxed shape: 0.0522 hartree

Positions:
C1 -1.460 -5.935 -0.894
S2 -0.297 -3.133 -2.245
O3 -0.603 -3.191 -4.608
O4 2.129 -2.534 -1.197
C5 -2.490 -0.731 -1.064
O6 -4.551 -1.298 -0.332
C7 -1.394 1.898 -1.162
C8 0.147 2.351 1.195
O9 -0.083 1.277 3.156
O10 1.828 4.279 0.750
C11 3.347 5.044 2.719
F12 4.772 6.884 1.831
F13 2.000 5.919 4.630
F14 4.813 3.200 3.529
H15 -0.231 -7.426 -1.597
H16 -3.394 -6.222 -1.514
H17 -1.333 -5.783 1.149
H18 -0.214 2.152 -2.828
H19 -2.939 3.259 -1.200

Forces:
C1 0.0016 0.0025 0.0057
S2 0.0485 0.0102 0.3709
O3 -0.0470 -0.0098 -0.3853
O4 -0.0031 -0.0006 0.0031
C5 0.0074 -0.0031 0.0040
O6 -0.0052 0.0009 0.0009
C7 -0.0016 0.0017 0.0001
C8 -0.0006 -0.0013 0.0007
O9 0.0001 0.0007 -0.0008
O10 0.0005 0.0005 -0.0002
C11 -0.0004 -0.0011 -0.0003
F12 0.0002 0.0002 -0.0001
F13 0.0000 0.0002 0.0004
F14 0.0001 0.0004 0.0000
H15 0.0000 0.0000 0.0003
H16 -0.0002 -0.0002 0.0003
H17 -0.0008 -0.0020 -0.0002
H18 0.0001 0.0003 0.0003
H19 0.0003 0.0004 0.0000

C=CC/C=[N+](/C)[O-]

Energy above the relaxed shape: 0.2246 hartree

Positions:
C1 -2.374 -3.925 -3.366
C2 -0.660 -2.127 -2.543
C3 -1.182 0.630 -2.139
C4 -0.718 1.044 0.701
N5 1.562 1.363 1.500
C6 1.968 2.233 4.110
O7 3.405 1.261 0.676
H8 -1.287 -5.582 -3.454
H9 -3.951 -3.468 -3.972
H10 1.559 -2.667 -1.897
H11 0.028 1.641 -2.997
H12 -2.856 0.589 -2.348
H13 -2.077 1.535 1.847
H14 -0.184 2.661 5.142
H15 3.042 3.934 4.381
H16 3.212 0.640 5.140

Forces:
C1 0.2076 0.0186 0.0768
C2 0.0450 -0.0348 0.0047
C3 0.1369 -0.1091 0.1364
C4 0.0320 -0.0173 -0.0894
N5 -0.2985 0.0597 0.2113
C6 -0.0730 -0.0307 0.0998
O7 0.3687 -0.0460 -0.2289
H8 -0.0137 -0.0350 -0.0089
H9 -0.1524 0.0319 -0.0565
H10 -0.0668 0.0061 -0.0220
H11 0.0747 0.0817 -0.0771
H12 -0.2243 0.0312 -0.0425
H13 -0.0673 0.0194 0.0593
H14 0.0654 -0.0182 -0.0207
H15 0.0032 0.0091 -0.0201
H16 -0.0375 0.0334 -0.0222